Computed reaction thermochemistry (gas phase, 298.15 K, ±0.7 kcal/mol)

| reaction | type | ΔH (kcal/mol) |
| --- | --- | --- |
| CC(C)(C)CC(O)CCO + methane (C) ⇌ CCC(O)CC(C)(C)C + methanol (CO) | exchange of groups with methane | 7.7 |
| CC(C)(C)CC(O)CCO ⇌ CC(C)(C)CC(=O)CCO + hydrogen ([H][H]) | loss of hydrogen from the alcohol | 12.2 |
| CC(C)(C)CC(O)CCO ⇌ CC(C)(C)CC=CCO + water (O) | loss of water | 10.4 |
| CC(C)(C)CC(O)CCO ⇌ C=CC(O)CC(C)(C)C + water (O) | loss of water | 10.7 |
| CC(C)(C)CC(O)CCO + chlorine (ClCl) ⇌ CC(C)(C)CC(O)CC(O)Cl + hydrogen chloride (Cl) | chlorination of a saturated carbon | -35.8 |
| CC(C)(C)CC(O)CCO ⇌ CC(C)(C)CC(O)CC=O + hydrogen ([H][H]) | loss of hydrogen from the alcohol | 16.5 |
| CC(C)(C)CC(O)CCO + chlorine (ClCl) ⇌ CC(C)(C)C(Cl)C(O)CCO + hydrogen chloride (Cl) | chlorination of a saturated carbon | -29.0 |
| NC(=O)CNC(=O)CON=O + chlorine (ClCl) ⇌ NC(=O)C(Cl)NC(=O)CON=O + hydrogen chloride (Cl) | chlorination of a saturated carbon | -27.8 |
| NC(=O)CNC(=O)CON=O + water (O) ⇌ NCC(N)=O + O=NOCC(=O)O | hydrolysis of the C(=O)-N bond | 8.6 |
| NC(=O)CNC(=O)CON=O + water (O) ⇌ ammonia (N) + O=NOCC(=O)NCC(=O)O | hydrolysis of the C(=O)-N bond | 3.2 |
| NC(=O)CNC(=O)CON=O + methane (C) ⇌ CCON=O + NC(=O)CNC=O | exchange of groups with methane | 6.9 |
| NC(=O)CNC(=O)CON=O + water (O) ⇌ NC(=O)CNC(=O)CO + O=NO | hydrolysis of the nitrite | 3.7 |
| NC(=O)CNC(=O)CON=O + methane (C) ⇌ CC(=O)NCC(N)=O + methyl nitrite (CON=O) | exchange of groups with methane | 3.6 |
| NC(=O)CNC(=O)CON=O + chlorine (ClCl) ⇌ NC(=O)CNC(=O)C(Cl)ON=O + hydrogen chloride (Cl) | chlorination of a saturated carbon | -26.5 |